# Computed tautomeric equilibria (isolated molecules, 298.15 K, ±0.4 kcal/mol)

{"tautomer_a": "CC(=O)CC=NCC=O", "tautomer_b": "CC(O)=CC=NC=CO", "delta_h_a_to_b_kcal_per_mol": -2.5, "delta_g_a_to_b_kcal_per_mol": -0.3}
{"tautomer_a": "CC(=O)CC=NCC=O", "tautomer_b": "C=C(O)C=CNCC=O", "delta_h_a_to_b_kcal_per_mol": 8.5, "delta_g_a_to_b_kcal_per_mol": 10.1}
{"tautomer_a": "CC(=O)CC=NCC=O", "tautomer_b": "CC(=O)CC=NC=CO", "delta_h_a_to_b_kcal_per_mol": 0.5, "delta_g_a_to_b_kcal_per_mol": 1.5}
{"tautomer_a": "CC(=O)CC=NCC=O", "tautomer_b": "CC(=O)C=CNC=CO", "delta_h_a_to_b_kcal_per_mol": -3.0, "delta_g_a_to_b_kcal_per_mol": -2.3}
{"tautomer_a": "CC(=O)C=[O+][O-]", "tautomer_b": "C=C(O)C=[O+][O-]", "delta_h_a_to_b_kcal_per_mol": 0.0, "delta_g_a_to_b_kcal_per_mol": 1.3}
{"tautomer_a": "O=C(O)CC1CCN=N1", "tautomer_b": "OC(O)=CC1CCN=N1", "delta_h_a_to_b_kcal_per_mol": 21.5, "delta_g_a_to_b_kcal_per_mol": 22.0}
{"tautomer_a": "Cc1nc(CN)n[nH]1", "tautomer_b": "C=C1NN=C(CN)N1", "delta_h_a_to_b_kcal_per_mol": 26.7, "delta_g_a_to_b_kcal_per_mol": 27.6}
{"tautomer_a": "Cc1nc(CN)n[nH]1", "tautomer_b": "Cc1nnc(CN)[nH]1", "delta_h_a_to_b_kcal_per_mol": 4.1, "delta_g_a_to_b_kcal_per_mol": 4.7}
{"tautomer_a": "Cc1nc(CN)n[nH]1", "tautomer_b": "Cc1n[nH]c(CN)n1", "delta_h_a_to_b_kcal_per_mol": -1.5, "delta_g_a_to_b_kcal_per_mol": -0.9}
{"tautomer_a": "Cc1nc(CN)n[nH]1", "tautomer_b": "C=C1N=C(CN)NN1", "delta_h_a_to_b_kcal_per_mol": 33.5, "delta_g_a_to_b_kcal_per_mol": 34.5}